# Isomers, computed (isolated molecules, 298.15 K)

## C8H10O4 (±0.2 kcal/mol)

isomer	enthalpy above the lowest of these (kcal/mol)
O=CC[C@H](O)[C@@H](O)c1ccco1	0.0
O=CC[C@H](O)[C@H](O)c1ccco1	1.4

## C7H9NO2 (±0.5 kcal/mol)

isomer	enthalpy above the lowest of these (kcal/mol)
COC(=O)[C@H]1CC[C@@H]1C#N	0.0
N#C[C@H](C=O)/C=C\CCO	15.1
CO/C=C/[C@H](C=O)CC#N	18.2
CO[C@H](C=O)/C=C/CC#N	23.8
C#CCCC(=O)O/N=C/C	53.5

## C8H11NO2S (±0.5 kcal/mol)

isomer	enthalpy above the lowest of these (kcal/mol)
CCc1cc(S)oc1NC(C)=O	0.0
CC(C)(C)c1cscc1[N+](=O)[O-]	62.1
C[S@](=O)c1cc(C2CCC2)on1	67.8